Proton affinities of COC(=O)CC(CO)CC(=O)O, computed (isolated molecules, 298.15 K, ±2 kJ/mol)

{"ion_formed": "COC(=O)CC(C[OH2+])CC(=O)O", "atom": "O", "proton_affinity_kj_per_mol": 916}
{"ion_formed": "COC(=O)CC(CO)CC(O)=[OH+]", "atom": "O", "proton_affinity_kj_per_mol": 896}
{"ion_formed": "COC(=[OH+])CC(CO)CC(=O)O", "atom": "O", "proton_affinity_kj_per_mol": 886}